## Effects of one substituent (computed, isolated molecules, 298.15 K, ±1.9 kJ/mol)

### Bond dissociation enthalpy

| substituent | molecule | product | bond dissociation enthalpy (kJ/mol) |
| --- | --- | --- | --- |
| dimethylamino | CN(C)NC(=S)NCF | CN(C)NC(=S)[N]CF + [H] | 417 |
| ethyl | CCNC(=S)NCF | CCNC(=S)[N]CF + [H] | 419 |
| H | NC(=S)NCF | NC(=S)[N]CF + [H] | 417 |
| formyl | O=CNC(=S)NCF | O=CNC(=S)[N]CF + [H] | 413 |
| hydroxymethyl | OCNC(=S)NCF | OCNC(=S)[N]CF + [H] | 425 |

### Deprotonation enthalpy

| substituent | molecule | product | deprotonation enthalpy (kJ/mol) |
| --- | --- | --- | --- |
| vinyl | C=Cc1cc(O)[nH]n1 | C=Cc1cc(O)[n-]n1 | 1439 |
| trifluoromethyl | Oc1cc(C(F)(F)F)n[nH]1 | Oc1cc(C(F)(F)F)n[n-]1 | 1400 |
| chloro | Oc1cc(Cl)n[nH]1 | Oc1cc(Cl)n[n-]1 | 1419 |
| bromo | Oc1cc(Br)n[nH]1 | Oc1cc(Br)n[n-]1 | 1414 |
| nitro | O=[N+]([O-])c1cc(O)[nH]n1 | O=[N+]([O-])c1cc(O)[n-]n1 | 1368 |

### Proton affinity

| substituent | molecule | product | proton affinity (kJ/mol) |
| --- | --- | --- | --- |
| H | Cc1ncccn1 | Cc1nccc[nH+]1 | 910 |
| bromo | Cc1nccc(Br)n1 | Cc1nc(Br)cc[nH+]1 | 899 |
| mercapto | Cc1nccc(S)n1 | Cc1nc(S)cc[nH+]1 | 927 |
| amino | Cc1nccc(N)n1 | Cc1nc(N)cc[nH+]1 | 969 |
| hydroxymethyl | Cc1nccc(CO)n1 | Cc1nc(CO)cc[nH+]1 | 926 |